Molecules relaxed and distorted, calculated positions (bohr). Atoms in the order of the SMILES, hydrogens last

COc1ccc(/C=C\c2ccccc2)cc1:

0.0105 hartree higher:
{"atoms": ["C", "O", "C", "C", "C", "C", "C", "C", "C", "C", "C", "C", "C", "C", "C", "C", "H", "H", "H", "H", "H", "H", "H", "H", "H", "H", "H", "H", "H", "H"],
 "positions": [[-8.298, -2.771, -0.941], [-7.536, -0.613, -2.321], [-5.325, 0.492, -1.618], [-4.599, 2.603, -3.021], [-2.376, 3.85, -2.446], [-0.795, 3.019, -0.492], [1.546, 4.411, 0.071], [3.794, 3.474, 0.787], [4.552, 0.802, 0.985], [6.155, 0.145, 3.087], [6.872, -2.469, 3.203], [6.118, -4.241, 1.418], [4.612, -3.488, -0.605], [3.838, -0.99, -0.821], [-1.573, 0.935, 0.914], [-3.813, -0.335, 0.371], [-6.883, -4.267, -1.053], [-8.643, -2.306, 1.038], [-10.042, -3.409, -1.807], [-5.806, 3.232, -4.543], [-1.832, 5.488, -3.544], [1.405, 6.448, -0.095], [5.252, 4.83, 1.267], [6.705, 1.411, 4.366], [8.058, -3.032, 4.767], [6.715, -6.187, 1.585], [4.046, -4.846, -2.022], [2.675, -0.415, -2.4], [-0.418, 0.283, 2.468], [-4.35, -1.936, 1.513]]}

Relaxed:
{"atoms": ["C", "O", "C", "C", "C", "C", "C", "C", "C", "C", "C", "C", "C", "C", "C", "C", "H", "H", "H", "H", "H", "H", "H", "H", "H", "H", "H", "H", "H", "H"],
 "positions": [[-8.298, -2.771, -0.941], [-7.536, -0.613, -2.321], [-5.325, 0.492, -1.618], [-4.599, 2.603, -3.021], [-2.376, 3.85, -2.446], [-0.795, 3.019, -0.492], [1.546, 4.411, 0.071], [3.794, 3.474, 0.787], [4.552, 0.802, 0.985], [6.107, 0.035, 2.976], [6.872, -2.469, 3.203], [6.118, -4.241, 1.418], [4.612, -3.488, -0.605], [3.838, -0.99, -0.821], [-1.573, 0.935, 0.914], [-3.813, -0.335, 0.371], [-6.883, -4.267, -1.053], [-8.643, -2.306, 1.038], [-10.042, -3.409, -1.807], [-5.806, 3.232, -4.543], [-1.832, 5.488, -3.544], [1.405, 6.448, -0.095], [5.252, 4.83, 1.267], [6.705, 1.411, 4.366], [8.058, -3.032, 4.767], [6.715, -6.187, 1.585], [4.046, -4.846, -2.022], [2.675, -0.415, -2.4], [-0.418, 0.283, 2.468], [-4.35, -1.936, 1.513]]}

C[Si](C)(C)[C@H]1CC[C@H]1CC(=O)O:

Relaxed:
{"atoms": ["C", "Si", "C", "C", "C", "C", "C", "C", "C", "C", "O", "O", "H", "H", "H", "H", "H", "H", "H", "H", "H", "H", "H", "H", "H", "H", "H", "H", "H", "H"],
 "positions": [[-0.816, 1.546, 4.006], [-1.922, 1.389, 0.644], [-3.666, 4.372, -0.099], [-4.123, -1.354, 0.275], [0.784, 1.241, -1.652], [2.899, 3.207, -1.056], [4.493, 1.043, 0.07], [2.856, -0.837, -1.436], [2.28, -3.381, -0.275], [0.557, -4.954, -1.894], [-0.113, -4.453, -4.008], [-0.185, -7.08, -0.693], [0.109, -0.191, 4.616], [-2.427, 1.861, 5.255], [0.507, 3.101, 4.295], [-5.261, 4.635, 1.18], [-4.401, 4.336, -2.025], [-2.441, 6.021, 0.075], [-5.881, -0.984, 1.288], [-3.337, -3.103, 1.031], [-4.586, -1.677, -1.708], [-0.039, 1.396, -3.539], [2.437, 4.786, 0.185], [3.746, 3.953, -2.779], [6.519, 1.045, -0.282], [4.161, 0.853, 2.096], [3.68, -1.13, -3.304], [1.421, -3.201, 1.592], [4.015, -4.469, 0.003], [-1.265, -7.975, -1.862]]}

0.2238 hartree higher:
{"atoms": ["C", "Si", "C", "C", "C", "C", "C", "C", "C", "C", "O", "O", "H", "H", "H", "H", "H", "H", "H", "H", "H", "H", "H", "H", "H", "H", "H", "H", "H", "H"],
 "positions": [[-0.568, 1.621, 3.964], [-1.77, 1.535, 0.454], [-3.794, 4.436, 0.081], [-4.076, -1.359, 0.433], [0.892, 1.434, -1.699], [2.911, 3.206, -1.11], [4.63, 1.011, -0.077], [2.708, -0.946, -1.395], [2.293, -3.404, -0.245], [0.65, -4.926, -1.722], [-0.386, -4.293, -3.948], [-0.354, -7.168, -0.553], [0.195, -0.027, 4.478], [-2.452, 1.717, 5.229], [0.575, 3.098, 4.229], [-5.114, 4.685, 1.087], [-4.142, 4.125, -2.098], [-2.486, 6.163, 0.113], [-6.061, -1.061, 1.285], [-3.151, -3.078, 1.138], [-4.665, -1.643, -1.587], [0.055, 1.359, -3.493], [2.457, 4.771, -0.08], [4.037, 4.007, -2.828], [6.358, 1.215, -0.082], [4.011, 0.679, 2.196], [3.992, -1.13, -3.535], [1.484, -3.169, 1.405], [3.964, -4.421, -0.111], [-1.268, -7.77, -2.005]]}

C=C(CO/C=C\Cl)[S@](C)=O:

Relaxed:
{"atoms": ["C", "C", "C", "O", "C", "C", "Cl", "S", "C", "O", "H", "H", "H", "H", "H", "H", "H", "H", "H"],
 "positions": [[-1.232, 3.912, -1.596], [-1.008, 2.346, 0.361], [1.357, 2.034, 1.884], [2.389, -0.455, 1.754], [3.334, -1.083, -0.536], [3.879, -3.456, -1.169], [3.352, -5.962, 0.829], [-3.848, 0.83, 1.444], [-3.038, -2.348, 0.573], [-5.896, 1.623, -0.287], [0.369, 4.999, -2.253], [-3.041, 4.13, -2.525], [2.761, 3.409, 1.246], [0.992, 2.346, 3.883], [3.675, 0.438, -1.862], [4.705, -3.911, -2.972], [-1.421, -2.986, 1.672], [-2.628, -2.387, -1.443], [-4.699, -3.477, 0.995]]}

0.0240 hartree higher:
{"atoms": ["C", "C", "C", "O", "C", "C", "Cl", "S", "C", "O", "H", "H", "H", "H", "H", "H", "H", "H", "H"],
 "positions": [[-1.246, 3.901, -1.643], [-1.092, 2.374, 0.287], [1.457, 1.885, 1.844], [2.417, -0.56, 1.674], [3.339, -1.226, -0.586], [3.816, -3.541, -1.107], [3.383, -5.934, 0.792], [-3.83, 0.822, 1.52], [-3.017, -2.309, 0.592], [-5.791, 1.609, -0.241], [0.4, 4.894, -2.278], [-3.034, 4.075, -2.692], [2.795, 3.447, 1.324], [0.901, 2.397, 3.833], [3.664, 0.408, -1.813], [4.619, -3.939, -3.005], [-1.368, -3.028, 1.614], [-2.614, -2.361, -1.428], [-4.737, -3.453, 0.945]]}